## Electron affinities of radicals (computed, isolated molecules, 298.15 K, machine-learned potential, ±0.6 kcal/mol)

| radical | anion | electron affinity (kcal/mol) |
| --- | --- | --- |
| [CH2]C(=O)OC(C)CCC | [CH2-]C(=O)OC(C)CCC | 41.3 |
| [CH2]C(=O)OC(CC)Cc1ccncc1 | [CH2-]C(=O)OC(CC)Cc1ccncc1 | 48.0 |
| [CH2]C(=O)OC(CCC)OC(C)=O | [CH2-]C(=O)OC(CCC)OC(C)=O | 49.1 |
| [CH2]C(=O)OC(CC)Cc1ccc(C(F)(F)F)cc1 | [CH2-]C(=O)OC(CC)Cc1ccc(C(F)(F)F)cc1 | 49.9 |